**Geometry (calculated, gas phase, Å, at the energy minimum)**

CO[C@@H]1C[C@H](P(C)C)CO[C@H]1C(=O)O, C9H17O4P

31
CO[C@@H]1C[C@H](P(C)C)CO[C@H]1C(=O)O
H 0.01 -1.59 -0.76
C -1.40 -2.90 1.52
O -0.51 -1.87 1.93
H -1.36 1.19 4.88
H 1.72 2.10 -3.99
H 1.34 -1.09 0.28
H 0.15 2.15 -3.18
P 1.68 0.52 -2.16
H 0.79 0.24 2.45
H -1.62 -0.56 0.79
H 0.76 2.61 -0.21
H 1.36 -0.63 -4.26
H -0.55 0.79 -1.23
H 0.96 -1.69 -2.91
H -2.44 -2.55 1.58
C -0.19 0.44 2.00
C -0.59 -0.72 1.12
C 0.35 -0.80 -0.08
H -1.19 -3.23 0.51
C -1.22 0.63 3.11
C 0.77 1.62 0.23
O -2.40 0.44 2.99
O -0.64 1.06 4.25
H -0.20 -0.44 -3.42
O -0.17 1.66 1.29
C 0.86 -0.67 -3.29
H 1.56 2.94 -2.45
C 1.22 2.07 -3.02
H 1.78 1.43 0.63
C 0.42 0.55 -0.80
H -1.26 -3.73 2.21

Rotational constants (GHz): 1.055, 0.341, 0.278

CO[C@@H]1C[C@@H](S(=O)(=O)[C@@]2([P@](C)CS)CN[C@@H](NN)C[C@H]2OC)S1, C12H26N3O4PS3

49
CO[C@@H]1C[C@@H](S(=O)(=O)[C@@]2([P@](C)CS)CN[C@@H](NN)C[C@H]2OC)S1
H 0.73 3.50 1.92
H 1.40 -2.69 -3.85
C -2.81 0.40 1.84
H -1.86 -0.08 -2.47
C -3.98 0.19 -0.70
H 2.84 5.10 1.11
H 4.18 4.28 0.27
C 0.58 -2.33 -2.05
H -2.04 0.05 2.53
H 2.75 2.54 -0.13
H 1.58 -2.46 2.05
H -0.03 -3.22 2.18
C 3.68 4.41 1.24
O -1.54 2.04 -0.62
N -0.20 -1.29 -2.71
H 1.55 -2.73 -0.17
O 3.25 3.16 1.76
H 3.13 -3.52 -1.85
H 1.84 -4.47 -2.19
N 1.73 -2.58 -2.90
S 1.96 0.84 1.42
O 0.60 1.18 -1.47
H -2.61 1.43 1.57
H -0.87 -2.54 0.16
C 0.32 1.53 1.10
C 0.53 -2.29 2.30
N 2.46 -3.75 -2.57
O -0.03 -1.26 1.51
H 0.40 -0.48 -2.82
H -4.06 -0.30 -1.67
H 0.47 -1.96 3.34
S -4.36 0.29 2.77
C -1.16 -0.55 -0.46
H 0.50 3.55 0.15
H 1.66 -1.05 -0.70
H -5.09 1.05 1.94
C -1.38 -0.92 -1.96
H -0.41 1.36 1.88
C -0.25 -1.63 0.16
S -0.44 1.12 -0.48
H -4.97 0.14 -0.24
H 4.38 4.83 1.95
C 2.36 2.53 0.89
H -0.07 -3.22 -1.98
P -2.84 -0.74 0.39
H -2.08 -1.76 -1.97
C 0.89 2.97 0.98
H -3.69 1.23 -0.84
C 1.00 -1.92 -0.64

Rotational constants (GHz): 0.201, 0.180, 0.123

CO[C@@H]1C[C@@H](S(C)(=O)=O)[C@@H]2CCCC[C@H]2[C@@H]1CNc1cnncn1, C16H26N4O3S

50
CO[C@@H]1C[C@@H](S(C)(=O)=O)[C@@H]2CCCC[C@H]2[C@@H]1CNc1cnncn1
H -1.18 -1.39 2.16
H 3.34 -0.78 5.07
O -2.54 0.02 -4.08
H 2.40 -1.21 -3.45
C -2.62 0.95 1.89
H -0.67 1.60 2.52
H 0.29 0.58 0.38
C -2.40 1.13 0.39
C -1.66 -0.06 -0.23
C 1.75 -1.81 0.65
H 2.80 0.50 -3.16
H 1.08 -2.30 -1.96
H -3.37 1.24 -0.09
H -2.26 2.59 -3.20
H -0.75 0.96 -1.91
H -4.01 2.27 -3.34
C -1.30 0.71 2.61
S -2.86 0.37 -2.73
C -3.12 2.12 -2.73
C 2.00 -0.24 -3.14
H 2.71 -0.09 -0.08
H 2.27 -2.59 0.10
H -0.21 -2.40 0.07
N 4.41 1.50 3.02
C 0.62 -1.38 -1.57
H -3.28 0.09 2.05
H -2.29 -0.95 -0.10
N 2.91 -0.83 3.05
H 1.57 -2.18 1.65
N 4.21 0.84 4.18
C -1.39 0.09 -1.73
C -0.58 -0.49 2.01
C 3.88 1.01 1.92
H -1.82 2.04 0.22
H -3.13 1.82 2.29
H 4.07 1.57 1.01
H -3.28 2.49 -1.73
H -0.56 -1.07 -3.36
C 3.11 -0.18 1.91
C -0.70 -1.16 -2.28
C 0.42 -1.51 -0.07
C 3.49 -0.27 4.12
O 1.53 -0.31 -1.80
O -3.98 -0.26 -2.08
H -1.47 0.55 3.68
C -0.33 -0.31 0.51
N 2.59 -0.64 0.76
H 1.22 0.06 -3.83
H -1.34 -2.03 -2.11
H 0.37 -0.64 2.53

Rotational constants (GHz): 0.420, 0.128, 0.111

CO[C@@H]1C[C@@H](S(C)(=O)=O)CS[C@@]1(O)O[C@@H](C)Nc1ncccn1, C13H21N3O5S2

44
CO[C@@H]1C[C@@H](S(C)(=O)=O)CS[C@@]1(O)O[C@@H](C)Nc1ncccn1
C 2.48 3.83 -0.45
H 2.25 3.59 1.68
H 2.72 3.57 -2.58
C 2.62 3.09 -1.62
H -4.11 -2.42 -2.34
H -0.61 2.07 2.52
H -0.22 -0.11 -1.05
C -1.01 0.09 -0.32
N 2.50 -0.20 -0.48
C 2.36 -1.09 0.63
N 2.35 1.76 0.74
C -1.75 -2.31 -0.55
H 4.44 -1.60 0.76
C 0.09 -1.51 1.35
H -2.97 -0.67 0.16
H 0.42 0.58 1.19
C -4.36 -1.36 -2.28
H -1.32 1.12 -0.45
H -2.22 1.68 3.16
H -0.13 -1.10 3.19
H 2.48 4.91 -0.45
N 2.62 1.76 -1.64
C 2.49 1.16 -0.44
H -0.96 -2.48 -1.27
O 0.51 -1.61 2.67
H 3.47 -2.70 -0.25
H 2.61 -0.59 -1.40
S -2.89 -0.39 -2.16
O -1.37 0.19 2.10
C 3.48 -2.11 0.66
O -3.29 0.98 -2.08
O -1.99 -0.82 -3.19
C -1.56 1.57 2.31
H -2.58 -2.98 -0.77
C -2.19 -0.85 -0.58
H 3.33 -2.78 1.51
O 1.14 -1.85 0.50
S -1.20 -2.78 1.11
H -2.03 2.05 1.44
C 2.35 3.10 0.72
H -4.83 -1.04 -3.21
H -5.01 -1.14 -1.44
H 2.34 -0.50 1.54
C -0.43 -0.09 1.08

Rotational constants (GHz): 0.281, 0.179, 0.145

CO[C@@H]1C[C@@H](S(C)(=O)=O)CS[C@]1(O)O[C@@H](C)Nc1ncccn1, C13H21N3O5S2

44
CO[C@@H]1C[C@@H](S(C)(=O)=O)CS[C@]1(O)O[C@@H](C)Nc1ncccn1
H 4.46 0.51 0.63
C 0.45 -3.33 -2.65
O 2.70 3.40 2.75
H -1.27 -3.58 -0.72
N -1.33 -2.69 -1.17
H 2.84 2.04 0.52
H -0.67 0.94 2.73
C -4.58 -2.08 -0.07
H 4.38 -0.62 -0.75
S -0.27 -0.73 1.12
H -5.76 -0.28 -0.33
H -5.33 -2.64 0.48
S 1.31 3.02 2.71
H -1.04 0.17 -1.37
H 2.39 0.37 -1.25
H 1.25 2.25 -0.22
O 0.57 2.86 3.93
O -0.12 0.49 -1.28
C -0.21 -2.19 -1.91
C -3.78 -0.16 -1.17
H -0.58 -1.44 -2.60
H -0.56 3.91 1.57
C 4.12 -0.48 0.30
H 0.99 4.37 0.79
N -3.44 -2.71 -0.28
H 0.80 -4.08 -1.94
C -4.82 -0.78 -0.50
H 1.79 0.82 2.42
H -3.87 0.85 -1.53
N -2.61 -0.76 -1.39
C 1.84 1.61 0.42
O 2.74 -0.65 0.51
H 4.62 -1.24 0.90
C 1.20 1.49 1.80
C -2.49 -2.02 -0.94
H 0.50 5.14 2.32
C 0.58 -0.40 -0.49
C 0.47 4.23 1.73
O 0.82 -1.64 -1.10
C 1.96 0.24 -0.25
H -0.25 -3.79 -3.34
H 1.31 -2.97 -3.21
C -0.23 0.97 1.74
H -0.85 1.60 1.10

Rotational constants (GHz): 0.357, 0.152, 0.119

CO[C@@H]1C[C@@H](S(N)(=O)=O)CN1, C5H12N2O3S

23
CO[C@@H]1C[C@@H](S(N)(=O)=O)CN1
C -0.30 -0.10 1.09
H 1.87 -0.22 0.89
S 0.12 1.36 2.01
H 0.25 1.34 -1.17
O 0.45 -1.84 -1.49
H 1.06 -1.78 0.80
O 0.59 2.34 1.07
H 1.34 -1.63 -3.36
H -1.55 2.81 2.23
C 0.36 -1.86 -2.91
N -1.35 1.88 2.57
N -0.18 0.42 -1.24
H -0.83 -0.75 1.79
H -1.79 -0.59 -0.38
H -1.38 1.82 3.57
C 0.98 -0.73 0.53
H 0.06 -2.86 -3.19
O 0.91 0.98 3.13
H -0.37 -1.14 -3.26
H -1.75 1.14 -0.04
H 1.78 -0.27 -1.48
C -1.13 0.25 -0.16
C 0.85 -0.58 -1.00

Rotational constants (GHz): 2.563, 0.556, 0.528